A distorted molecule: calculated positions (Å) and forces (meV/Å, ±9); atoms in the order of the SMILES, hydrogens last

C=C[C@@H](CCl)N/C=C/OC(C)=O

Energy above the relaxed shape: 6125 meV

24
positions, forces
C 0.233 -2.476 -1.189 6456 -1225 -8238
C -0.462 -2.000 -0.267 -4261 -1882 6983
C -1.636 -1.078 -0.402 498 2232 -23
C -2.930 -1.868 -0.609 -393 2794 4080
Cl -4.329 -0.713 -0.859 406 -347 381
N -1.701 -0.205 0.860 -3529 -1249 -2064
C -0.703 0.711 1.012 -9100 2184 8222
C 0.407 0.725 0.533 9849 1688 -6956
O 1.409 1.912 0.941 -9199 -4116 3353
C 2.303 1.947 0.163 11036 236 -6604
C 3.320 3.068 0.804 -4343 -2928 -5295
O 2.664 1.236 -0.880 -2303 2745 4120
H 0.195 -1.838 -2.289 127 -1933 2946
H 1.213 -3.281 -1.220 -3369 2257 575
H -0.553 -2.691 0.751 556 2156 -2183
H -1.456 -0.423 -1.362 -441 -949 1653
H -2.879 -2.310 -1.483 357 -2556 -4080
H -3.190 -2.556 0.212 196 451 -364
H -2.719 0.175 1.005 2817 -766 -459
H -0.994 1.402 1.985 1083 -1430 -2555
H 0.676 0.338 -0.552 9 659 2906
H 4.095 3.111 0.208 3972 333 -2883
H 2.798 3.915 0.780 -1964 3602 20
H 3.552 2.831 1.693 1536 -1955 6464

Bond to hydrogen, length, relaxed length, force on H away from its neighbour:
C1–H13 1.272 1.083 -3520
C1–H14 1.269 1.079 -4049
C2–H15 1.234 1.084 -3050
C3–H16 1.176 1.098 -1945
C4–H17 0.981 1.084 4806
C4–H18 1.102 1.087 -599
N6–H19 1.096 1.009 -2942
C7–H20 1.228 1.082 -3085
C8–H21 1.183 1.075 -2879
C11–H22 0.979 1.083 4916
C11–H23 0.995 1.087 4095
C11–H24 0.949 1.088 6920